One bond to hydrogen stretched or pressed: calculated positions (Å) and forces (eV/Å, ±0.009); atoms in the order of the SMILES, hydrogens last

molecule,bond,relaxed length (Å),length (Å),"force on H, away from its neighbour (eV/Å)",energy above the relaxed shape (eV)
CC(C)[C@H](N)C(=O)NCCC(=O)O,C3–H20,1.09,1.41,-4.46,0.99
C=C[C@H](CF)C[C@H](C=C)[S@@](C)=O,C4–H17,1.09,0.95,6.44,0.37
CCCN(C)C(=O)Cc1cccs1,C3–H20,1.10,1.01,3.63,0.15
CC(=O)[C@H]1CCC[C@H]1OP(=O)(O)O,O12–H25,0.96,0.84,9.10,0.46
C=CC[C@H](C=C)C[C@@H](C=C)C(=O)O,C6–H21,1.08,1.19,-2.76,0.17
C/C(=C/c1ccc(C)cc1)[C@H]1CO1,C8–H21,1.09,1.41,-4.49,0.99

CC(C)[C@H](N)C(=O)NCCC(=O)O

29
positions, forces
C 0.65 1.49 3.20 -0.01 0.05 0.02
C 0.60 0.35 2.19 -0.06 -0.13 0.36
C 1.73 -0.63 2.47 -0.28 -1.12 3.33
C 0.66 0.88 0.75 0.07 -0.01 -0.03
N -0.50 1.74 0.49 0.01 -0.02 0.02
C 0.65 -0.28 -0.24 -0.07 0.00 -0.01
O 1.68 -0.78 -0.66 0.04 -0.01 0.01
N -0.58 -0.73 -0.57 0.01 0.04 0.01
C -0.75 -1.80 -1.52 0.01 0.00 0.00
C -0.66 -1.32 -2.96 -0.03 -0.01 -0.02
C -1.76 -0.37 -3.30 -0.07 0.04 0.01
O -2.67 -0.06 -2.57 0.05 -0.02 -0.03
O -1.64 0.12 -4.55 0.04 -0.03 0.02
H -0.22 2.14 3.14 -0.01 0.01 -0.02
H 0.69 1.10 4.21 0.00 -0.02 -0.03
H 1.54 2.10 3.04 0.01 0.00 0.00
H -0.36 -0.17 2.30 0.01 0.01 -0.01
H 1.72 -1.49 1.80 -0.04 -0.13 0.27
H 2.70 -0.14 2.35 0.00 -0.08 0.29
H 1.65 -1.10 3.80 0.31 1.46 -4.20
H 1.62 1.38 0.61 0.00 0.00 -0.02
H -0.55 2.47 1.19 0.00 0.01 0.01
H -0.39 2.21 -0.40 0.00 -0.01 0.00
H -1.36 -0.15 -0.32 0.02 -0.02 -0.01
H -1.72 -2.27 -1.34 -0.01 0.00 0.00
H 0.04 -2.54 -1.34 0.00 0.00 0.00
H 0.30 -0.83 -3.13 0.02 0.00 0.00
H -0.71 -2.16 -3.66 0.01 0.00 0.01
H -2.39 0.72 -4.68 -0.02 0.01 0.00

C=C[C@H](CF)C[C@H](C=C)[S@@](C)=O

27
positions, forces
C -0.38 3.63 1.67 0.00 0.00 0.00
C 0.01 2.36 1.82 -0.02 0.00 0.01
C -0.51 1.23 0.99 0.04 -0.07 -0.07
C -1.16 0.17 1.86 3.81 -2.53 -4.15
F -0.17 -0.51 2.59 0.11 -0.08 0.05
C 0.64 0.66 0.15 0.00 0.01 0.01
C 0.40 -0.66 -0.60 0.00 -0.02 0.03
C 1.67 -1.12 -1.25 0.00 0.00 -0.01
C 2.27 -2.27 -0.97 -0.01 -0.01 0.02
S -0.88 -0.43 -1.88 0.00 0.00 0.00
C -1.02 -2.15 -2.38 0.03 -0.01 -0.02
O -2.16 -0.11 -1.19 -0.02 0.01 0.00
H 0.03 4.42 2.30 0.00 0.00 0.00
H -1.11 3.91 0.93 0.01 0.00 0.01
H 0.74 2.11 2.57 0.00 0.01 0.00
H -1.30 1.59 0.33 0.00 0.01 -0.01
H -1.76 0.56 2.49 -4.02 2.67 4.27
H -1.69 -0.57 1.26 0.07 -0.03 -0.08
H 0.95 1.42 -0.57 0.01 0.01 -0.01
H 1.49 0.48 0.81 -0.01 0.00 0.00
H 0.03 -1.43 0.08 0.00 0.02 -0.01
H 2.11 -0.43 -1.97 0.01 0.01 0.00
H 1.86 -2.96 -0.25 0.01 0.01 -0.02
H 3.20 -2.54 -1.45 -0.01 0.01 0.00
H -0.09 -2.48 -2.84 -0.01 0.00 0.00
H -1.83 -2.18 -3.10 -0.01 0.00 0.00
H -1.26 -2.74 -1.50 -0.01 -0.01 0.01

CCCN(C)C(=O)Cc1cccs1

28
positions, forces
C -0.33 2.56 -1.25 -0.01 0.00 0.00
C -0.68 1.50 -0.21 0.00 -0.08 -0.03
C 0.49 1.28 0.74 -0.75 -2.92 -1.60
N 0.23 0.29 1.77 0.02 -0.10 0.00
C -0.73 0.66 2.80 0.00 -0.02 -0.01
C 0.60 -1.01 1.71 -0.04 0.04 0.02
O 0.18 -1.84 2.51 0.00 -0.01 0.00
C 1.55 -1.44 0.60 0.03 -0.01 -0.02
C 0.81 -1.61 -0.69 0.01 0.00 0.03
C -0.37 -2.26 -0.89 -0.02 0.00 0.00
C -0.82 -2.20 -2.24 0.00 -0.01 0.01
C 0.04 -1.50 -3.04 0.00 0.01 -0.05
S 1.39 -0.93 -2.16 0.01 0.00 -0.01
H -1.16 2.73 -1.94 0.01 0.00 0.01
H 0.53 2.25 -1.84 -0.01 0.01 0.00
H -0.10 3.51 -0.78 0.00 0.01 0.00
H -0.92 0.56 -0.70 -0.02 0.01 -0.01
H -1.56 1.81 0.35 0.01 0.00 0.00
H 1.37 0.99 0.18 0.00 -0.06 -0.04
H 0.71 2.15 1.20 0.78 3.12 1.68
H -0.54 0.07 3.69 0.00 0.00 0.01
H -1.76 0.47 2.48 0.01 0.00 0.00
H -0.62 1.72 3.02 -0.01 0.02 0.00
H 1.97 -2.39 0.93 0.00 0.00 0.00
H 2.38 -0.74 0.49 -0.01 0.00 0.00
H -0.91 -2.75 -0.09 0.00 0.00 0.00
H -1.73 -2.65 -2.60 0.00 0.00 0.00
H -0.04 -1.31 -4.10 0.00 -0.01 0.03

CC(=O)[C@H]1CCC[C@H]1OP(=O)(O)O

26
positions, forces
C 3.11 0.16 -0.43 -0.01 0.01 0.03
C 1.83 0.32 0.34 0.01 0.00 -0.02
O 1.80 0.14 1.54 -0.01 0.00 0.01
C 0.61 0.73 -0.46 0.01 -0.01 -0.02
C 0.37 -0.07 -1.75 0.01 0.00 -0.01
C -1.13 0.12 -2.06 0.00 0.03 -0.01
C -1.72 0.88 -0.86 -0.03 0.01 0.00
C -0.73 0.65 0.26 0.00 0.01 0.00
O -0.87 -0.71 0.73 -0.01 -0.04 0.03
P -1.47 -0.91 2.19 0.15 0.16 -0.01
O -2.81 -0.40 2.41 0.06 -0.08 -0.01
O -1.34 -2.48 2.32 7.98 3.85 -1.08
O -0.37 -0.31 3.13 -0.06 -0.02 0.00
H 3.04 -0.72 -1.06 0.00 -0.01 -0.01
H 3.27 1.02 -1.08 0.01 0.00 -0.01
H 3.94 0.05 0.26 -0.01 0.00 -0.01
H 0.78 1.78 -0.73 0.00 -0.01 0.01
H 1.02 0.26 -2.56 -0.01 0.00 0.00
H 0.59 -1.13 -1.57 0.00 0.00 0.00
H -1.28 0.66 -2.99 0.00 -0.01 0.01
H -1.61 -0.85 -2.17 0.00 -0.01 0.00
H -2.72 0.56 -0.58 0.01 0.00 0.00
H -1.76 1.96 -1.07 0.00 -0.02 0.00
H -0.82 1.35 1.09 0.00 0.01 0.01
H -2.10 -2.82 2.42 -8.15 -3.90 1.09
H 0.48 -0.17 2.67 0.03 0.00 -0.01

C=CC[C@H](C=C)C[C@@H](C=C)C(=O)O

29
positions, forces
C 3.72 1.05 1.35 -0.02 -0.02 -0.01
C 2.78 1.01 0.40 0.01 0.01 -0.01
C 2.25 -0.26 -0.19 0.00 -0.02 0.01
C 0.79 -0.57 0.20 0.02 0.02 -0.01
C 0.41 -1.90 -0.35 0.00 0.03 0.20
C 0.02 -2.94 0.39 -0.13 0.18 2.49
C -0.15 0.55 -0.27 -0.02 0.02 0.00
C -1.61 0.29 0.08 0.01 0.01 0.01
C -2.48 1.52 0.10 -0.01 0.00 0.00
C -2.15 2.72 -0.37 0.00 -0.01 0.00
C -2.26 -0.67 -0.89 -0.01 -0.03 0.00
O -1.96 -0.81 -2.05 0.00 0.00 0.00
O -3.29 -1.32 -0.33 0.00 0.00 0.00
H 4.16 0.14 1.74 0.00 0.00 0.00
H 4.06 1.99 1.76 0.01 0.02 0.01
H 2.37 1.94 0.04 0.00 -0.01 0.00
H 2.88 -1.09 0.12 -0.01 0.01 0.00
H 2.31 -0.21 -1.29 0.01 0.01 -0.01
H 0.74 -0.62 1.29 -0.01 -0.02 -0.02
H 0.44 -2.01 -1.43 -0.01 -0.03 -0.01
H -0.04 -2.85 1.58 0.15 -0.19 -2.75
H -0.25 -3.89 -0.05 -0.01 0.00 0.11
H 0.16 1.48 0.21 0.00 0.00 0.00
H -0.06 0.69 -1.35 0.00 0.00 0.00
H -1.67 -0.18 1.07 0.00 0.00 -0.01
H -3.47 1.37 0.52 0.01 0.00 0.00
H -2.85 3.54 -0.33 0.01 0.00 0.00
H -1.18 2.91 -0.82 -0.01 0.00 0.00
H -3.68 -1.87 -1.02 0.00 0.01 0.00

C/C(=C/c1ccc(C)cc1)[C@H]1CO1

27
positions, forces
C 0.76 -2.67 -2.44 -0.02 -0.02 0.02
C 0.54 -1.70 -1.32 0.01 -0.03 -0.02
C -0.29 -0.65 -1.46 -0.02 0.03 0.03
C -0.54 0.43 -0.48 0.06 -0.02 0.01
C 0.49 1.04 0.23 -0.05 0.03 -0.03
C 0.21 2.06 1.14 0.05 0.03 0.07
C -1.09 2.50 1.35 -0.36 -0.02 0.13
C -1.38 3.62 2.31 -3.16 -0.55 1.52
C -2.12 1.90 0.63 0.00 -0.02 -0.07
C -1.85 0.89 -0.28 -0.04 0.04 0.01
C 1.27 -1.93 -0.05 0.02 -0.01 -0.02
C 2.07 -3.13 0.20 0.00 0.00 0.02
O 2.71 -1.90 -0.12 -0.01 -0.01 0.00
H 0.25 -2.34 -3.34 0.00 0.00 0.00
H 1.82 -2.76 -2.66 0.00 0.00 0.00
H 0.39 -3.66 -2.17 0.01 0.03 -0.01
H -0.85 -0.58 -2.39 0.00 -0.01 -0.01
H 1.51 0.74 0.06 0.02 0.00 0.00
H 1.03 2.52 1.68 0.00 -0.01 0.00
H -0.61 3.68 3.09 -0.24 -0.04 0.16
H -2.63 3.45 2.94 3.99 0.59 -1.97
H -1.40 4.58 1.79 -0.30 -0.02 0.12
H -3.14 2.22 0.78 0.03 0.00 0.02
H -2.66 0.43 -0.84 0.01 0.00 0.01
H 0.87 -1.42 0.82 0.00 0.00 0.01
H 2.15 -3.90 -0.56 0.00 0.01 0.00
H 2.20 -3.47 1.22 0.00 0.00 -0.02